Bond lengths and angles (calculated, isolated molecules, atoms numbered as in the SMILES, hydrogens last):

CC(=O)C[C@@H]1N[C@H]1c1cccs1:

bond     length (Å)
C1-C2    1.506
C2=O3    1.212
C2-C4    1.514
C4-C5    1.497
C5-N6    1.470
N6-C7    1.482
C7-C8    1.476
C8:C9    1.369
C9:C10   1.422
C10:C11  1.365
C11:S12  1.712
C7-C5    1.475
S12:C8   1.723

angle      value (degrees)
C1-C2-O3   122.0
C1-C2-C4   116.3
O3-C2-C4   121.7
C2-C4-C5   112.5
C4-C5-N6   116.2
C4-C5-C7   120.8
N6-C5-C7   60.4
C5-N6-C7   60.0
N6-C7-C8   120.3
N6-C7-C5   59.6
C8-C7-C5   119.1
C7-C8-C9   127.8
C7-C8-S12  121.3
C9-C8-S12  110.9

CCOc1cc(Cl)cc(C(N)=O)c1:

bond     length (Å)
C1-C2    1.507
C2-O3    1.425
O3-C4    1.353
C4:C5    1.399
C5:C6    1.381
C6-Cl7   1.732
C6:C8    1.391
C8:C9    1.390
C9-C10   1.499
C10-N11  1.363
C10=O12  1.216
C9:C13   1.395
C13:C4   1.390

angle       value (degrees)
C1-C2-O3    107.2
C2-O3-C4    117.3
O3-C4-C5    115.3
O3-C4-C13   124.5
C5-C4-C13   120.2
C4-C5-C6    119.1
C5-C6-Cl7   119.1
C5-C6-C8    121.9
Cl7-C6-C8   119.0
C6-C8-C9    118.3
C8-C9-C10   122.4
C8-C9-C13   121.0
C10-C9-C13  116.6
C9-C10-N11  116.0